Bond strengths of BrC1=CCC1, calculated (isolated molecules, 298.15 K, ±1.7 kJ/mol)

| bond | radicals formed | bond dissociation enthalpy (kJ/mol) |
| --- | --- | --- |
| C-Br | [Br] + [C]1=CCC1 | 351 |
| C-H | BrC1=[C]CC1 + [H] | 478 |
| C-H | BrC1=C[CH]C1 + [H] | 383 |
| C-H | BrC1=CC[CH]1 + [H] | 386 |